Bond strengths, calculated (isolated molecules, 298.15 K, from a machine-learned potential, ±2 kJ/mol)

CC(CCF)C(F)(F)F

bond: radicals formed, bond dissociation enthalpy (kJ/mol)
C-C: C[CH]C(F)(F)F + [CH2]CF, 379
C-C: [CH3] (methyl radical) + FCC[CH]C(F)(F)F, 382
C-C: [CH2]C(C)C(F)(F)F + [CH2]F, 386
C-H: C[C](CCF)C(F)(F)F + [H] (hydrogen atom), 415
C-H: CC(C[CH]F)C(F)(F)F + [H] (hydrogen atom), 416
C-C: C[CH]CCF + F[C](F)F, 417
C-H: CC([CH]CF)C(F)(F)F + [H] (hydrogen atom), 421
C-H: [CH2]C(CCF)C(F)(F)F + [H] (hydrogen atom), 429
C-F: [CH2]CC(C)C(F)(F)F + [F] (fluorine atom), 471
C-F: CC(CCF)[C](F)F + [F] (fluorine atom), 535

CC(CCF)C1CC1

C-C: [CH3] (methyl radical) + FCC[CH]C1CC1, 365
C-C: C[CH]C1CC1 + [CH2]CF, 367
C-C: [CH2]C(C)C1CC1 + [CH2]F, 386
C-H: C[C](CCF)C1CC1 + [H] (hydrogen atom), 403
C-C: C[CH]CCF + [CH]1CC1, 409
C-H: CC(C[CH]F)C1CC1 + [H] (hydrogen atom), 417
C-H: CC([CH]CF)C1CC1 + [H] (hydrogen atom), 419
C-H: [CH2]C(CCF)C1CC1 + [H] (hydrogen atom), 426
C-H: CC(CCF)[C]1CC1 + [H] (hydrogen atom), 445
C-H: CC(CCF)C1[CH]C1 + [H] (hydrogen atom), 455
C-F: [CH2]CC(C)C1CC1 + [F] (fluorine atom), 474

CC(CCF)N(C)C

C-N: C[N]C(C)CCF + [CH3] (methyl radical), 318
C-N: C[CH]CCF + C[N]C, 323
C-C: [CH3] (methyl radical) + CN(C)[CH]CCF, 338
C-C: C[CH]N(C)C + [CH2]CF, 340
C-H: [CH2]N(C)C(C)CCF + [H] (hydrogen atom), 383
C-H: C[C](CCF)N(C)C + [H] (hydrogen atom), 384
C-C: [CH2]C(C)N(C)C + [CH2]F, 384
C-H: CC(C[CH]F)N(C)C + [H] (hydrogen atom), 416
C-H: CC([CH]CF)N(C)C + [H] (hydrogen atom), 418
C-H: [CH2]C(CCF)N(C)C + [H] (hydrogen atom), 427
C-F: [CH2]CC(C)N(C)C + [F] (fluorine atom), 473

CC(CCF)[N+](=O)[O-]

C-N: C[CH]CCF + O=[N+][O-], 262
C-C: C[CH][N+](=O)[O-] + [CH2]CF, 366
C-C: [CH3] (methyl radical) + O=[N+]([O-])[CH]CCF, 370
C-C: [CH2]C(C)[N+](=O)[O-] + [CH2]F, 390
C-H: C[C](CCF)[N+](=O)[O-] + [H] (hydrogen atom), 392
C-H: CC(C[CH]F)[N+](=O)[O-] + [H] (hydrogen atom), 418
C-H: CC([CH]CF)[N+](=O)[O-] + [H] (hydrogen atom), 426
C-H: [CH2]C(CCF)[N+](=O)[O-] + [H] (hydrogen atom), 431
C-F: [CH2]CC(C)[N+](=O)[O-] + [F] (fluorine atom), 472

CC(CCS)C(C)(C)C

C-S: [CH2]CC(C)C(C)(C)C + [SH] (sulfanyl radical), 311
C-C: C[CH]CCS + C[C](C)C (tert-butyl radical), 342
C-C: [CH2]C(C)C(C)(C)C + [CH2]S, 343
C-C: C[C](C)C(C)CCS + [CH3] (methyl radical), 352
C-C: C[CH]C(C)(C)C + [CH2]CS, 354
C-C: [CH3] (methyl radical) + CC(C)(C)[CH]CCS, 359
S-H: CC(CC[S])C(C)(C)C + [H] (hydrogen atom), 362
C-H: CC(C[CH]S)C(C)(C)C + [H] (hydrogen atom), 390
C-H: C[C](CCS)C(C)(C)C + [H] (hydrogen atom), 402
C-H: CC([CH]CS)C(C)(C)C + [H] (hydrogen atom), 403
C-H: [CH2]C(CCS)C(C)(C)C + [H] (hydrogen atom), 419
C-H: [CH2]C(C)(C)C(C)CCS + [H] (hydrogen atom), 423

CC(CCS)C(F)(F)F

C-S: [CH2]CC(C)C(F)(F)F + [SH] (sulfanyl radical), 310
C-C: [CH2]C(C)C(F)(F)F + [CH2]S, 349
S-H: CC(CC[S])C(F)(F)F + [H] (hydrogen atom), 363
C-C: C[CH]C(F)(F)F + [CH2]CS, 371
C-C: [CH3] (methyl radical) + FC(F)(F)[CH]CCS, 380
C-H: CC(C[CH]S)C(F)(F)F + [H] (hydrogen atom), 392
C-H: CC([CH]CS)C(F)(F)F + [H] (hydrogen atom), 409
C-H: C[C](CCS)C(F)(F)F + [H] (hydrogen atom), 413
C-C: C[CH]CCS + F[C](F)F, 416
C-H: [CH2]C(CCS)C(F)(F)F + [H] (hydrogen atom), 429
C-F: CC(CCS)[C](F)F + [F] (fluorine atom), 532

CC(CCS)C(N)=O

C-S: [CH2]CC(C)C(N)=O + [SH] (sulfanyl radical), 320
C-C: C[CH]C(N)=O + [CH2]CS, 348
C-C: [CH3] (methyl radical) + NC(=O)[CH]CCS, 355
C-C: [CH2]C(C)C(N)=O + [CH2]S, 358
S-H: CC(CC[S])C(N)=O + [H] (hydrogen atom), 365
C-C: C[CH]CCS + N[C]=O, 365
C-H: C[C](CCS)C(N)=O + [H] (hydrogen atom), 387
C-H: CC(C[CH]S)C(N)=O + [H] (hydrogen atom), 392
C-H: CC([CH]CS)C(N)=O + [H] (hydrogen atom), 414
C-N: CC([C]=O)CCS + [NH2] (amino radical), 418
C-H: [CH2]C(CCS)C(N)=O + [H] (hydrogen atom), 428
N-H: CC(CCS)C([NH])=O + [H] (hydrogen atom), 474

CC(CCS)N[N+](=O)[O-]

N-N: CC([NH])CCS + O=[N+][O-], 212
C-S: [CH2]CC(C)N[N+](=O)[O-] + [SH] (sulfanyl radical), 312
C-C: C[CH]N[N+](=O)[O-] + [CH2]CS, 349
C-C: [CH3] (methyl radical) + O=[N+]([O-])N[CH]CCS, 352
C-C: [CH2]C(C)N[N+](=O)[O-] + [CH2]S, 352
S-H: CC(CC[S])N[N+](=O)[O-] + [H] (hydrogen atom), 365
C-N: C[CH]CCS + [NH][N+](=O)[O-], 383
C-H: CC(C[CH]S)N[N+](=O)[O-] + [H] (hydrogen atom), 391
C-H: C[C](CCS)N[N+](=O)[O-] + [H] (hydrogen atom), 399
C-H: CC([CH]CS)N[N+](=O)[O-] + [H] (hydrogen atom), 409
N-H: CC(CCS)[N][N+](=O)[O-] + [H] (hydrogen atom), 419
C-H: [CH2]C(CCS)N[N+](=O)[O-] + [H] (hydrogen atom), 429